Calculated bond strengths (gas phase, 298.15 K, from a machine-learned potential, ±0.5 kcal/mol)

COCC(O)c1ccco1:

| bond | radicals formed | bond dissociation enthalpy (kcal/mol) |
| --- | --- | --- |
| C-H | COCC(O)c1[c]cco1 + [H] | 121.0 |
| C-H | COCC(O)c1cc[c]o1 + [H] | 119.9 |
| C-H | COCC(O)c1c[c]co1 + [H] | 119.7 |
| O-H | COCC([O])c1ccco1 + [H] | 108.3 |
| C-C | COC[CH]O + [c]1ccco1 | 107.2 |
| C-H | CO[CH]C(O)c1ccco1 + [H] | 97.1 |
| C-H | [CH2]OCC(O)c1ccco1 + [H] | 96.9 |
| C-O | C[O] + [CH2]C(O)c1ccco1 | 88.0 |
| C-O | [CH3] + [O]CC(O)c1ccco1 | 84.4 |
| C-H | COC[C](O)c1ccco1 + [H] | 82.4 |
| C-O | COC[CH]c1ccco1 + [OH] | 81.8 |
| C-C | [CH2]OC + O[CH]c1ccco1 | 70.4 |

O=C(O)CC#CCC1CC1:

| bond | radicals formed | bond dissociation enthalpy (kcal/mol) |
| --- | --- | --- |
| C-C | [C]#CCC(=O)O + [CH2]C1CC1 | 123.2 |
| C-C | [CH2]C(=O)O + [C]#CCC1CC1 | 118.8 |
| O-H | [O]C(=O)CC#CCC1CC1 + [H] | 109.4 |
| C-O | O=[C]CC#CCC1CC1 + [OH] | 109.0 |
| C-H | O=C(O)CC#CCC1[CH]C1 + [H] | 108.8 |
| C-H | O=C(O)CC#CC[C]1CC1 + [H] | 106.9 |
| C-C | [CH2]C#CCC(=O)O + [CH]1CC1 | 88.3 |
| C-H | O=C(O)CC#C[CH]C1CC1 + [H] | 86.3 |
| C-H | O=C(O)[CH]C#CCC1CC1 + [H] | 84.3 |
| C-C | O=[C]O + [CH2]C#CCC1CC1 | 79.5 |

c1ccc(Cc2ncc[nH]2)cc1:

| bond | radicals formed | bond dissociation enthalpy (kcal/mol) |
| --- | --- | --- |
| C-H | [c]1cnc(Cc2ccccc2)[nH]1 + [H] | 120.2 |
| C-H | [c]1c[nH]c(Cc2ccccc2)n1 + [H] | 117.3 |
| C-H | [c]1ccc(Cc2ncc[nH]2)cc1 + [H] | 113.0 |
| C-H | [c]1cccc(Cc2ncc[nH]2)c1 + [H] | 112.7 |
| C-H | [c]1ccccc1Cc1ncc[nH]1 + [H] | 112.6 |
| C-C | [CH2]c1ccccc1 + [c]1ncc[nH]1 | 97.9 |
| N-H | C1=CN=C(Cc2ccccc2)[N]1 + [H] | 94.4 |
| C-C | [c]1ccccc1 + [CH2]c1ncc[nH]1 | 91.4 |
| C-H | [CH](c1ccccc1)c1ncc[nH]1 + [H] | 82.6 |